**Reaction energies, calculated (gas phase, 298.15 K, from a machine-learned potential, ±0.8 kcal/mol)**

reaction: type | reaction enthalpy (kcal/mol)
- Fc1nc(Br)nc(C(F)(F)F)c1Cl + hydrogen chloride, Cl = Fc1cc(C(F)(F)F)nc(Br)n1 + chlorine, ClCl: reverse of the chlorination of the aromatic ring | 21.2